**Conformers (calculated, isolated molecules, atoms numbered as in the SMILES, hydrogens last, ±0.4 kJ/mol)**

FC(F)/C=C/[C@H]1C[C@H]1c1cccs1:

conformer: shape | relative energy (kJ/mol)
1: F1-C2-C4-C5 -121°; C4-C5-C6-C7 148°; C7-C8-C9-C10 132° | 0.00
2: F1-C2-C4-C5 -121°; C4-C5-C6-C7 7°; C7-C8-C9-C10 -24° | 3.44
3: F1-C2-C4-C5 -125°; C4-C5-C6-C7 148°; C7-C8-C9-C10 129° | 4.13
4: F1-C2-C4-C5 -129°; C4-C5-C6-C7 0°; C7-C8-C9-C10 -25° | 6.03
5: F1-C2-C4-C5 124°; C4-C5-C6-C7 7°; C7-C8-C9-C10 -23° | 7.63

FC(F)/C=C/[C@H]1C[C@@H]1c1cccs1:

1: F1-C2-C4-C5 -124°; C4-C5-C6-C7 9°; C7-C8-C9-C10 23° | 0.00
2: F1-C2-C4-C5 120°; C4-C5-C6-C7 16°; C7-C8-C9-C10 -97° | 1.69
3: F1-C2-C4-C5 -120°; C4-C5-C6-C7 -88°; C7-C8-C9-C10 25° | 1.73
4: F1-C2-C4-C5 -121°; C4-C5-C6-C7 -89°; C7-C8-C9-C10 -109° | 2.22
5: F1-C2-C4-C5 -127°; C4-C5-C6-C7 -11°; C7-C8-C9-C10 14° | 4.57

FC(F)/C=C\[C@H]1C[C@H]1c1cccs1:

1: F1-C2-C4-C5 -117°; C4-C5-C6-C7 142°; C7-C8-C9-C10 -27° | 0.00
2: F1-C2-C4-C5 136°; C4-C5-C6-C7 50°; C7-C8-C9-C10 -12° | 5.26
3: F1-C2-C4-C5 131°; C4-C5-C6-C7 55°; C7-C8-C9-C10 -18° | 5.45
4: F1-C2-C4-C5 132°; C4-C5-C6-C7 -139°; C7-C8-C9-C10 16° | 8.50
5: F1-C2-C4-C5 -11°; C4-C5-C6-C7 -167°; C7-C8-C9-C10 -23° | 10.00

FC(F)/C=C\[C@H]1C[C@@H]1c1cccs1:

1: F1-C2-C4-C5 123°; C4-C5-C6-C7 148°; C7-C8-C9-C10 28° | 0.00
2: F1-C2-C4-C5 123°; C4-C5-C6-C7 150°; C7-C8-C9-C10 -69° | 3.34
3: F1-C2-C4-C5 109°; C4-C5-C6-C7 -119°; C7-C8-C9-C10 -96° | 5.99
4: F1-C2-C4-C5 103°; C4-C5-C6-C7 -114°; C7-C8-C9-C10 31° | 6.61
5: F1-C2-C4-C5 138°; C4-C5-C6-C7 43°; C7-C8-C9-C10 28° | 6.83

C#CC(=N)CC#CC:

1: C2-C3-C5-C6 180° | 0.00
2: C2-C3-C5-C6 58° | 3.10

C#Cc1coc(C(=O)OC)n1:

1: O5-C6-C7-O8 0°; C6-C7-O9-C10 180° | 0.00
2: O5-C6-C7-O8 180°; C6-C7-O9-C10 180° | 3.20
3: O5-C6-C7-O8 -15°; C6-C7-O9-C10 -10° | 28.31